## Computed electron affinities of radicals (gas phase, 298.15 K, machine-learned potential, ±2 kJ/mol)

radical: anion, electron affinity (kJ/mol)
CN(C)CC#CC[NH]: CN(C)CC#CC[NH-], 101.0
CN(C)CC#C[CH]C#N: CN(C)CC#C[CH-]C#N, 199.0
COC(=O)C#CCC[O]: COC(=O)C#CCC[O-], 237.5